# Enthalpies of isomers (computed, isolated molecules, 298.15 K)

## C6H7N3O3S (±2 kJ/mol)

{"isomer": "CS(=O)(=O)c1nccc(C(N)=O)n1", "relative_enthalpy_kj_per_mol": 0}
{"isomer": "CS(=O)(=O)c1ccnc(C(N)=O)n1", "relative_enthalpy_kj_per_mol": 7}
{"isomer": "CS(=O)(=O)c1cnc(C(N)=O)cn1", "relative_enthalpy_kj_per_mol": 13}
{"isomer": "CS(=O)(=O)c1cnc(C(N)=O)nc1", "relative_enthalpy_kj_per_mol": 14}

## C12H13NO3 (±1.1 kJ/mol)

{"isomer": "COC(=O)[C@@H]1C(=O)N[C@H]1c1ccc(C)cc1", "relative_enthalpy_kj_per_mol": 0}
{"isomer": "COC(=O)[C@@H]1C(=O)N[C@@H]1c1ccc(C)cc1", "relative_enthalpy_kj_per_mol": 6}

## C17H29BrFNO3 (±1.4 kJ/mol)

{"isomer": "CC(C)(C)CO[C@@H]1C[C@@H]2[C@@H](Br)COC[C@@]21OC[C@@H]1CNC[C@H]1F", "relative_enthalpy_kj_per_mol": 0}
{"isomer": "CC(C)(C)CO[C@@H]1C[C@H]2[C@@H](Br)COC[C@@]12OC[C@H]1CNC[C@@H]1F", "relative_enthalpy_kj_per_mol": 5}
{"isomer": "CC(C)(C)CO[C@@H]1C[C@@H]2[C@@H](Br)COC[C@]21OC[C@@H]1CNC[C@H]1F", "relative_enthalpy_kj_per_mol": 41}
{"isomer": "CC(C)(C)CO[C@@H]1C[C@@H]2[C@H](Br)COC[C@]21OC[C@H]1CNC[C@@H]1F", "relative_enthalpy_kj_per_mol": 54}